Reaction thermochemistry (calculated, isolated molecules, 298.15 K, ±3 kJ/mol):

reaction	type	heat of reaction (kJ/mol)
CC(Br)CC(O)Cc1ccccc1 -> CC=CC(O)Cc1ccccc1 + Br	reverse of the addition of hydrogen bromide to the C=C bond	78.0
CC=CC + OCCl -> CC=CC(O)Cl + C	reverse of the exchange of groups with methane	-25.3
CC(Br)C(Br)C(O)OC(F)(F)F -> CC=CC(O)OC(F)(F)F + BrBr	reverse of the addition of bromine to the C=C bond	119.1
CCC(=O)C=C[N+](=O)[O-] + [H][H] -> CCC(O)C=C[N+](=O)[O-]	reverse of the loss of hydrogen from the alcohol	-64.7
CCC(O)C(Br)Cc1ccncc1 -> CCC(O)C=Cc1ccncc1 + Br	reverse of the addition of hydrogen bromide to the C=C bond	70.2
CCC=CC(O)C=NC + O -> CCC=CC(O)C=O + CN	reverse of the imine formation with methylamine	24.5
CC=CC(F)(F)F + CN(C)CO -> CN(C)C(O)C=CC(F)(F)F + C	reverse of the exchange of groups with methane	-20.2
CN(C)C(=O)C=CC1CCC1 + [H][H] -> CN(C)C(O)C=CC1CCC1	reverse of the loss of hydrogen from the alcohol	-3.1
CN(C)C(O)C(Cl)CC1CO1 -> CN(C)C(O)C=CC1CO1 + Cl	reverse of the addition of hydrogen chloride to the C=C bond	59.1
CN(C)C(O)C(Br)CCO -> CN(C)C(O)C=CCO + Br	reverse of the addition of hydrogen bromide to the C=C bond	67.6
CN(C=CC(O)F)CCl + Cl -> CN(C)C=CC(O)F + ClCl	reverse of the chlorination of a saturated carbon	136.2
COC(=O)C(O)CC(Cl)c1ccc(C#N)cc1 -> COC(=O)C(O)C=Cc1ccc(C#N)cc1 + Cl	reverse of the addition of hydrogen chloride to the C=C bond	54.3